Geometry, computed (gas phase, Å, at the energy minimum)

52
C19H29N3O
H 2.4582 1.9498 -3.1676
C 0.4238 1.0754 -4.8635
C 0.4063 1.2785 -3.3430
H 0.5376 -1.7318 -4.8502
C -0.6097 0.0322 -5.2844
N 1.6657 0.2091 1.0397
H 1.5906 -0.4531 -2.8705
C 0.5085 0.1383 -1.1265
C 0.5690 -0.4290 4.3121
C 1.4576 2.2833 -2.8807
H -0.7529 2.8359 -5.2980
C -0.4234 -1.2944 -4.5629
H 1.4180 0.6943 -5.1322
H -1.1027 -1.7667 6.2058
C 1.5087 1.4192 2.7285
C -0.2470 -1.6963 4.2114
H 0.4613 -2.5806 6.0606
H -1.4378 -0.7264 -2.7452
H -1.3721 -1.0781 2.4756
C 0.1838 2.3767 -5.6201
C 0.8372 0.1999 5.4627
H -1.1961 -2.0027 -4.8644
H 2.6090 0.4126 -0.7773
H -0.5850 1.6516 -3.0604
H -0.9972 -3.3231 5.3971
H 1.5695 2.3001 3.3414
H -4.2218 0.0263 5.2450
H 1.4361 1.1000 5.4818
H 0.3176 -2.3774 3.5694
C -0.4575 -1.0942 -3.0556
N 1.8757 1.4513 1.4506
C 0.5925 -0.0697 -2.6233
H 0.1092 2.1841 -6.6905
O -0.5000 0.5066 -0.5756
H 0.4736 -0.1716 6.4082
C -1.5861 -1.4327 3.4857
H -4.0366 -1.7332 4.7101
H -0.2919 -2.0410 -2.5368
N 1.1646 -0.6212 1.9392
C -3.6324 -0.7294 4.7458
C -0.4800 -2.3763 5.5516
H 0.9835 3.0989 -5.4692
H 1.2943 3.2638 -3.3215
H -2.1177 -2.3822 3.3943
C -2.4562 -0.4406 4.1905
H -1.6093 0.4250 -5.0693
C 1.0657 0.1234 3.0468
C 1.7833 -0.1489 -0.3425
H 1.4393 2.4150 -1.7981
H -2.0818 0.5758 4.2498
H -0.5554 -0.1135 -6.3651
H 2.0101 -1.2128 -0.4094

Structure: C=CC[C@H](C)C(=C)c1cnn(CC(=O)[C@H]2CCC[C@@H](C)[C@@H]2C)n1

32
C12H17NO2
C -0.6171 0.1821 1.0881
C 1.0422 -0.1949 -0.7734
H 1.3848 0.9466 0.9711
H 2.2862 0.2818 -3.0172
C -1.3620 -0.9239 1.4751
C -1.2631 1.4207 1.0265
O -4.6466 0.6450 2.0233
C 0.8263 0.0482 0.7033
H -3.2572 -1.7007 2.1007
H 2.2685 -1.4537 -2.7217
C -2.6039 1.5465 1.3435
H 4.4898 -0.8164 -3.5036
C -3.3378 0.4239 1.7320
C -5.4154 -0.4798 2.4025
H 5.9388 0.7548 -2.2010
O 2.3598 -0.2751 -1.0324
H -0.7046 2.2975 0.7248
H 1.2960 -0.7766 1.2414
H 4.5975 -1.3223 -1.8280
H 4.5983 1.0845 -1.1043
C 4.2205 -0.5358 -2.4837
N 0.1756 -0.3195 -1.6903
H 4.5012 1.5869 -2.7903
H -5.4344 -1.2296 1.6099
C 4.8538 0.7998 -2.1230
C 2.7125 -0.5117 -2.4018
H -0.7539 -0.2271 -1.2916
H -0.8854 -1.8945 1.5276
H -5.0303 -0.9304 3.3186
C -2.7146 -0.8182 1.8000
H -6.4203 -0.1106 2.5755
H -3.1054 2.5024 1.2983

Structure: CCCOC(=N)Cc1ccc(OC)cc1

14
C6H7Br
Br 2.8132 0.4994 2.4854
C -0.0049 0.1820 -2.2798
H -0.9720 0.5489 -2.5983
C 1.1619 1.2157 1.8818
C 0.1329 -0.5101 -1.1513
H 0.8427 0.3990 -2.9129
H -1.9372 -0.4638 -0.6374
C 0.1702 0.4486 1.5385
C -0.9986 -0.8511 -0.2351
C -0.8126 -0.3332 1.1693
H -1.5436 -0.6351 1.9116
H 1.1453 2.2929 1.8527
H 1.1158 -0.8558 -0.8505
H -1.1131 -1.9373 -0.1741

Structure: C=CCC=C=CBr

23
C9H11NO2
O 0.0090 -1.6862 3.3767
H -0.0926 2.1280 0.2161
N 0.4563 0.4157 -0.8755
H -2.4494 3.3137 -0.8541
C 0.4226 -1.7865 2.0788
C 1.0159 -2.9348 1.5754
C 1.2162 -1.8476 -0.5767
H -1.4263 1.0465 -0.1486
H 0.5098 0.2463 -1.8682
H -0.2405 0.2037 1.7220
H 1.1695 -3.7985 2.2085
C -0.4810 1.4452 -0.5466
H 1.8706 -3.8352 -0.1705
C 0.6131 -0.6902 -0.0598
C 0.2158 -0.6681 1.2773
C -1.6321 3.5011 -1.5495
H 1.5273 -1.8692 -1.6122
H 0.2023 -2.5123 3.8244
H -2.0171 3.8717 -2.4938
C 1.4087 -2.9474 0.2378
C -0.8299 2.2516 -1.7797
O -0.4791 1.8939 -2.8818
H -0.9890 4.2586 -1.1001

Structure: CC(=O)CNc1cccc(O)c1

30
C11H16N2O
C 1.0092 0.7398 -0.9546
H 2.3643 1.1334 -3.3116
C -1.8266 -1.7872 1.8075
C 0.4530 2.9148 -0.0336
H -2.9139 1.2652 1.3301
C 1.3785 -1.3882 -2.0620
H 2.1882 2.5383 -1.2061
C 2.8394 0.5236 -2.5335
C -2.2732 0.4722 0.9468
H -2.1714 -3.4230 3.1105
H 1.0712 -1.9774 -1.2008
H -2.8271 -0.0856 0.1941
N -2.0032 -0.4593 2.0300
H 0.7038 3.9592 0.0934
H -1.4450 -2.0327 3.9412
H 3.4223 -0.2577 -3.0131
C -1.0231 1.0647 0.3467
C -1.4577 -2.6082 3.0184
C -0.1797 0.2444 -0.3994
H 2.1806 -1.9244 -2.5616
H 3.5306 1.1548 -1.9782
H 0.5249 -1.3126 -2.7462
H -1.7383 -0.0894 2.9243
H -0.4746 -3.0437 2.8522
O -1.9658 -2.2956 0.7065
C -0.7086 2.4052 0.5384
N 1.8789 -0.0943 -1.6440
C 1.3000 2.1053 -0.7738
H -0.4705 -0.7865 -0.5338
H -1.3663 3.0447 1.1121

Structure: CC(=O)NCc1cccc(N(C)C)c1

31
C12H17NO
C 0.1711 3.8888 -2.0345
C -1.6944 2.3367 -0.6546
H 1.1459 -3.3539 2.6282
C 1.5200 -3.1483 1.6245
H -1.5138 -2.3456 0.1824
H -0.0387 -1.1632 2.6251
H 0.4566 -1.3476 -1.1260
H 0.9016 4.4837 -2.5640
C 0.5538 -2.2499 0.8554
H -3.1638 3.5613 -1.5995
C -0.7923 -2.9571 0.7206
C -0.4915 0.0812 0.9870
C -2.1055 3.3691 -1.4921
H -1.5227 4.9457 -2.8306
C -1.1874 4.1479 -2.1842
C 0.5969 2.8629 -1.2056
H 1.1866 0.9863 0.3157
H 1.6445 -4.1010 1.1087
H 1.6553 2.6622 -1.0940
C 1.1280 -1.9677 -0.5314
H 1.2841 -2.9030 -1.0697
O -1.7055 0.0132 1.0420
H 2.0929 -1.4599 -0.4615
C -0.3303 2.0800 -0.5124
H -1.2128 -3.1794 1.7018
N 0.1847 1.0592 0.3050
C 0.4050 -0.9386 1.6551
H 2.5024 -2.6819 1.7151
H 1.3990 -0.5187 1.8298
H -2.4085 1.7351 -0.1200
H -0.6616 -3.8977 0.1838

Structure: CC(C)(C)CC(=O)Nc1ccccc1